Computed positions (Å), relaxed molecules. Atoms in no particular order

{"atoms": ["C", "N", "C", "H", "H", "H", "H", "H", "H", "H", "C", "C", "C", "C", "H", "H", "C", "C", "C"],
 "positions": [[2.46, 1.11, -1.78], [2.91, 3.64, -2.32], [1.0, -0.2, 0.6], [-0.7, 0.11, -0.69], [0.86, -1.11, 2.49], [2.99, 0.85, -0.87], [0.39, 1.14, -2.52], [-4.04, -1.89, 0.65], [2.89, 0.52, -2.59], [-3.93, -2.35, 2.35], [0.32, -0.8, 1.6], [2.72, 2.52, -2.08], [-3.7, -1.56, 1.63], [-2.26, -1.29, 1.6], [2.06, -0.06, 0.73], [-4.25, -0.67, 1.91], [0.37, 0.26, -0.63], [-1.08, -1.06, 1.58], [0.98, 0.84, -1.67]]}

Bonds of each atom but hydrogen, with their lengths:
C1: H6 1.08, H9 1.09, C12 1.46, C19 1.51
N2: C12 1.16
C3: C11 1.35, H15 1.08, C17 1.46
C11: C3 1.35, H5 1.09, C18 1.42
C12: C1 1.46, N2 1.16
C13: H8 1.09, H10 1.09, C14 1.47, H16 1.08
C14: C13 1.47, C18 1.20
C17: C3 1.46, H4 1.08, C19 1.34
C18: C11 1.42, C14 1.20
C19: C1 1.51, H7 1.08, C17 1.34

Double bonds: C3=C11, C17=C19
Triple bonds: N2#C12, C14#C18

SMILES: CC#C/C=C\C=C/CC#N

Atoms in the order of the SMILES: C13, C14, C18, C11, C3, C17, C19, C1, C12, N2

{"atoms": ["C", "O", "C", "H", "O", "C", "H", "H", "H", "H", "C", "H", "C", "C", "H", "H", "C", "H", "H", "C", "C"],
 "positions": [[-0.56, -0.33, -1.3], [-0.43, 2.26, -2.39], [1.61, -1.01, 0.71], [-0.96, -1.53, 1.78], [-0.21, 3.13, -0.33], [-0.37, 2.16, -1.04], [-0.93, 1.18, 1.55], [1.07, 0.13, 2.42], [-0.51, -0.37, -2.38], [1.6, 1.1, 1.07], [1.01, 0.22, 1.34], [-2.24, -0.8, 0.77], [-0.45, 0.43, 0.91], [-1.16, -0.93, 0.89], [-0.32, 3.2, -2.59], [2.66, -1.21, 0.91], [-0.51, 0.79, -0.56], [-1.06, -2.4, -0.77], [1.39, -2.69, -0.54], [0.92, -1.83, -0.08], [-0.54, -1.53, -0.38]]}

Bonds of each atom but hydrogen, with their lengths:
C1: H9 1.08, C17 1.34, C21 1.51
O2: C6 1.36, H15 0.97
C3: C11 1.51, H16 1.09, C20 1.33
O5: C6 1.21
C6: O2 1.36, O5 1.21, C17 1.46
C11: C3 1.51, H8 1.09, H10 1.09, C13 1.54
C13: H7 1.10, C11 1.54, C14 1.53, C17 1.51
C14: H4 1.09, H12 1.09, C13 1.53, C21 1.54
C17: C1 1.34, C6 1.46, C13 1.51
C20: C3 1.33, H19 1.08, C21 1.52
C21: C1 1.51, C14 1.54, H18 1.09, C20 1.52

Double bonds: C1=C17, C3=C20, O5=C6

SMILES: O=C(O)C1=C[C@H]2C=CC[C@@H]1C2

Atoms in the order of the SMILES: O5, C6, O2, C17, C1, C21, C20, C3, C11, C13, C14

{"atoms": ["H", "C", "H", "H", "C", "H", "H", "H", "C", "H", "C", "O", "H", "H", "C", "H", "H", "N", "H", "H", "C", "O", "N", "H"],
 "positions": [[-1.39, -1.72, -0.25], [1.49, 0.21, -0.37], [1.62, -0.03, -1.43], [0.54, 0.41, 3.34], [-0.61, -1.18, -0.78], [-2.75, 1.48, -1.6], [1.81, 0.22, 2.13], [-3.01, 0.23, -0.38], [-0.06, -0.37, 1.57], [1.06, 1.21, -0.31], [-1.26, -0.05, -1.6], [-1.63, 1.71, 0.07], [-1.64, 1.24, 0.91], [-0.16, -1.87, -1.49], [-2.25, 0.84, -0.87], [-1.8, -0.52, -2.42], [1.05, -1.72, 0.43], [0.87, 0.06, 2.45], [3.34, 0.96, 0.05], [-0.5, 0.58, -2.06], [0.49, -0.8, 0.22], [-1.25, -0.44, 1.86], [2.76, 0.2, 0.36], [3.27, -0.65, 0.17]]}

Bonds of each atom but hydrogen, with their lengths:
C2: H3 1.09, H10 1.09, C21 1.54, N23 1.46
C5: H1 1.09, C11 1.54, H14 1.09, C21 1.53
C9: N18 1.35, C21 1.52, O22 1.23
C11: C5 1.54, C15 1.52, H16 1.09, H20 1.09
O12: H13 0.96, C15 1.42
C15: H6 1.09, H8 1.09, C11 1.52, O12 1.42
N18: H4 1.01, H7 1.01, C9 1.35
C21: C2 1.54, C5 1.53, C9 1.52, H17 1.10
O22: C9 1.23
N23: C2 1.46, H19 1.01, H24 1.01

Double bond: C9=O22

SMILES: NC[C@H](CCCO)C(N)=O

Atoms in the order of the SMILES: N23, C2, C21, C5, C11, C15, O12, C9, N18, O22

{"atoms": ["H", "H", "C", "C", "H", "C", "H", "H", "Cl", "H", "H", "C", "C", "C", "H", "H", "C", "H", "H", "C", "C", "H", "H", "C", "C", "P", "H"],
 "positions": [[-0.08, 3.15, 0.2], [-3.61, -0.52, -1.71], [1.77, -0.84, 0.42], [1.07, 0.5, 0.32], [0.84, 0.83, -0.69], [0.32, -0.72, 0.78], [3.65, 2.07, 0.5], [3.03, 3.6, 1.12], [-3.94, -3.16, -2.68], [2.41, 2.96, -0.41], [-1.85, 0.49, -0.29], [-0.67, -2.67, -0.45], [-1.66, -3.25, -1.24], [0.05, 2.91, 1.26], [0.2, 3.83, 1.82], [-1.61, -4.29, -1.52], [-2.71, -2.46, -1.68], [0.15, -3.28, -0.1], [-0.86, 2.44, 1.64], [-1.8, -0.56, -0.55], [-0.73, -1.32, -0.09], [2.01, -1.34, -0.5], [0.1, -0.75, 1.85], [-2.79, -1.11, -1.35], [2.76, 2.69, 0.59], [1.47, 1.78, 1.53], [2.48, -0.97, 1.23]]}

Bonds of each atom but hydrogen, with their lengths:
C3: C4 1.52, C6 1.50, H22 1.07, H27 1.08
C4: C3 1.52, H5 1.09, C6 1.50, P26 1.81
C6: C3 1.50, C4 1.50, C21 1.49, H23 1.09
Cl9: C17 1.73
C12: C13 1.39, H18 1.08, C21 1.40
C13: C12 1.39, H16 1.08, C17 1.39
C14: H1 1.09, H15 1.09, H19 1.09, P26 1.83
C17: Cl9 1.73, C13 1.39, C24 1.39
C20: H11 1.08, C21 1.39, C24 1.39
C21: C6 1.49, C12 1.40, C20 1.39
C24: H2 1.07, C17 1.39, C20 1.39
C25: H7 1.09, H8 1.09, H10 1.09, P26 1.84
P26: C4 1.81, C14 1.83, C25 1.84

Aromatic bonds: C12:C13, C12:C21, C13:C17, C17:C24, C20:C21, C20:C24

SMILES: CP(C)[C@H]1C[C@@H]1c1ccc(Cl)cc1

Atoms in the order of the SMILES: C25, P26, C14, C4, C3, C6, C21, C12, C13, C17, Cl9, C24, C20

{"atoms": ["H", "C", "N", "C", "C", "C", "O", "H", "H", "C", "C", "H", "H", "H", "N"],
 "positions": [[-1.67, 0.96, -0.77], [0.1, -0.17, -0.46], [-1.63, 1.91, 1.56], [-0.63, 1.13, -0.5], [-0.58, 1.89, 0.79], [0.43, -2.19, 0.3], [-0.39, -1.11, 0.4], [0.17, -3.03, 0.91], [0.31, 2.3, 1.22], [1.42, -1.96, -0.59], [1.21, -0.63, -1.09], [1.79, -0.1, -1.81], [2.21, -2.65, -0.86], [-0.19, 1.73, -1.3], [-2.57, 1.93, 2.21]]}

Bonds of each atom but hydrogen, with their lengths:
C2: C4 1.49, O7 1.37, C11 1.36
N3: C5 1.30, N15 1.14
C4: H1 1.09, C2 1.49, C5 1.50, H14 1.09
C5: N3 1.30, C4 1.50, H9 1.07
C6: O7 1.36, H8 1.07, C10 1.35
O7: C2 1.37, C6 1.36
C10: C6 1.35, C11 1.44, H13 1.08
C11: C2 1.36, C10 1.44, H12 1.07
N15: N3 1.14

Double bonds: N3=C5, N3=N15
Aromatic bonds: C2:O7, C2:C11, C6:O7, C6:C10, C10:C11

SMILES: [N-]=[N+]=CCc1ccco1

Atoms in the order of the SMILES: N15, N3, C5, C4, C2, C11, C10, C6, O7

{"atoms": ["H", "C", "H", "H", "C", "H", "C", "H", "S", "O", "C", "C", "O", "C", "H", "H", "H", "H", "C", "H", "O", "H", "H", "H", "H"],
 "positions": [[-2.36, 1.54, -1.27], [-1.65, 0.76, -0.97], [-2.95, -0.87, -1.5], [-0.64, 1.12, -1.17], [1.5, -1.09, -1.02], [2.41, -1.36, 0.91], [-1.93, -0.54, -1.71], [0.03, 2.67, 1.41], [0.92, 0.71, 2.3], [1.99, 0.37, 3.18], [-0.96, -1.66, -1.31], [1.48, -1.0, 0.47], [1.35, 0.42, 0.81], [0.43, -1.38, -1.77], [0.47, 2.81, 3.14], [-1.74, 0.62, 0.11], [0.57, -1.4, -2.85], [1.75, 2.85, 1.89], [0.78, 2.45, 2.16], [-1.87, -0.38, -2.79], [-0.37, 0.14, 2.54], [2.44, -0.87, -1.5], [-1.3, -2.6, -1.76], [-1.01, -1.79, -0.23], [0.64, -1.53, 0.91]]}

Bonds of each atom but hydrogen, with their lengths:
C2: H1 1.10, H4 1.09, C7 1.52, H16 1.09
C5: C12 1.49, C14 1.34, H22 1.08
C7: C2 1.52, H3 1.09, C11 1.53, H20 1.09
S9: O10 1.43, O13 1.58, C19 1.75, O21 1.43
O10: S9 1.43
C11: C7 1.53, C14 1.49, H23 1.10, H24 1.09
C12: C5 1.49, H6 1.09, O13 1.47, H25 1.09
O13: S9 1.58, C12 1.47
C14: C5 1.34, C11 1.49, H17 1.09
C19: H8 1.08, S9 1.75, H15 1.09, H18 1.08
O21: S9 1.43

Double bonds: C5=C14, S9=O10, S9=O21

SMILES: CCC/C=C\COS(C)(=O)=O

Atoms in the order of the SMILES: C2, C7, C11, C14, C5, C12, O13, S9, C19, O21, O10

{"atoms": ["H", "H", "C", "P", "H", "C", "C", "C", "C", "H", "H", "H", "C", "O", "O", "H", "H", "H"],
 "positions": [[-2.76, 1.76, -1.3], [1.27, 1.08, 2.13], [-2.34, 0.95, -0.73], [1.05, -0.57, 0.43], [2.8, 0.81, 1.27], [1.81, -0.67, -1.2], [-0.67, -0.18, 0.1], [-2.89, -0.09, -0.05], [1.72, 0.93, 1.15], [-3.94, -0.3, 0.05], [-1.83, -1.72, 1.1], [1.6, 0.22, -1.78], [-1.8, -0.83, 0.49], [-0.99, 0.92, -0.65], [1.17, -1.78, 1.26], [1.51, 1.79, 0.52], [2.88, -0.79, -1.08], [1.41, -1.55, -1.71]]}

Bonds of each atom but hydrogen, with their lengths:
C3: H1 1.08, C8 1.36, O14 1.35
P4: C6 1.80, C7 1.79, C9 1.79, O15 1.47
C6: P4 1.80, H12 1.08, H17 1.08, H18 1.09
C7: P4 1.79, C13 1.36, O14 1.37
C8: C3 1.36, H10 1.08, C13 1.42
C9: H2 1.09, P4 1.79, H5 1.09, H16 1.09
C13: C7 1.36, C8 1.42, H11 1.08
O14: C3 1.35, C7 1.37
O15: P4 1.47

Double bond: P4=O15
Aromatic bonds: C3:C8, C3:O14, C7:C13, C7:O14, C8:C13

SMILES: CP(C)(=O)c1ccco1

Atoms in the order of the SMILES: C6, P4, C9, O15, C7, C13, C8, C3, O14

{"atoms": ["C", "H", "H", "H", "C", "O", "C", "H", "C", "H", "C", "H", "H", "C", "H", "H", "C", "O", "O", "H", "C", "H", "C", "N", "C"],
 "positions": [[1.93, -1.38, 0.62], [3.75, -1.87, 1.63], [-3.51, 3.93, 0.69], [-2.07, 4.9, 0.4], [-0.89, 1.21, -0.76], [0.53, 1.19, -0.5], [0.85, -1.89, -0.09], [-3.43, 4.97, -0.74], [-2.25, 3.21, -0.9], [1.67, -5.16, -0.14], [0.75, -3.24, -0.37], [2.02, -0.32, 0.8], [-0.1, -3.6, -0.94], [1.74, -4.1, 0.08], [3.59, -4.29, 1.16], [-1.17, 1.04, -1.8], [-0.29, 0.14, 0.0], [-0.17, -1.09, -0.58], [-2.3, 3.17, -2.11], [-0.36, 0.11, 1.09], [2.82, -3.62, 0.81], [-1.54, 2.38, 0.83], [2.91, -2.26, 1.07], [-1.65, 2.23, -0.15], [-2.86, 4.32, -0.08]]}

Bonds of each atom but hydrogen, with their lengths:
C1: C7 1.39, H12 1.08, C23 1.39
C5: O6 1.44, H16 1.09, C17 1.44, N24 1.41
O6: C5 1.44, C17 1.42
C7: C1 1.39, C11 1.38, O18 1.39
C9: O19 1.21, N24 1.37, C25 1.51
C11: C7 1.38, H13 1.08, C14 1.39
C14: H10 1.08, C11 1.39, C21 1.39
C17: C5 1.44, O6 1.42, O18 1.37, H20 1.09
O18: C7 1.39, C17 1.37
O19: C9 1.21
C21: C14 1.39, H15 1.08, C23 1.39
C23: C1 1.39, H2 1.08, C21 1.39
N24: C5 1.41, C9 1.37, H22 1.00
C25: H3 1.08, H4 1.09, H8 1.09, C9 1.51

Double bond: C9=O19
Aromatic bonds: C1:C7, C1:C23, C7:C11, C11:C14, C14:C21, C21:C23

SMILES: CC(=O)N[C@H]1O[C@@H]1Oc1ccccc1

Atoms in the order of the SMILES: C25, C9, O19, N24, C5, O6, C17, O18, C7, C1, C23, C21, C14, C11